Conformers of CC(C)(C)[C@@H](N)/C=C/[C@@H]1[C@H]2S[C@H](F)CC[C@]2(CO)NC[C@H]1C(=O)O, calculated (isolated molecules, atoms numbered as in the SMILES, hydrogens last, ±0.1 kcal/mol)

conformer: shape | energy above the lowest (kcal/mol)
1: C1-C2-C5-N6 65°; C2-C5-N6-H35 -174°; C2-C5-C7-C8 122°; C7-C8-C9-C10 -131°; C15-C16-C17-O18 54°; C8 on C9 equatorial; S11 on C10 equatorial; C15 on C16 equatorial; C17 on C16 axial; C22 on C21 equatorial; C9 on C10 equatorial; F13 on C12 axial; C17 on C16 axial; N19 on C16 equatorial | 0.00
2: C1-C2-C5-N6 -179°; C2-C5-N6-H35 72°; C2-C5-C7-C8 116°; C7-C8-C9-C10 101°; C15-C16-C17-O18 57°; C8 on C9 equatorial; S11 on C10 equatorial; C15 on C16 equatorial; C17 on C16 axial; C22 on C21 equatorial; C9 on C10 equatorial; F13 on C12 axial; C17 on C16 axial; N19 on C16 equatorial | 1.74
3: C1-C2-C5-N6 64°; C2-C5-N6-H35 -173°; C2-C5-C7-C8 123°; C7-C8-C9-C10 -132°; C15-C16-C17-O18 -60°; hydrogen bond O18-H···N19 2.20 Å | 2.44
4: C1-C2-C5-N6 57°; C2-C5-N6-H35 -67°; C2-C5-C7-C8 112°; C7-C8-C9-C10 19°; C15-C16-C17-O18 161°; C8 on C9 equatorial; S11 on C10 equatorial; C15 on C16 equatorial; C17 on C16 axial; C22 on C21 equatorial; C9 on C10 equatorial; F13 on C12 axial; C17 on C16 axial; N19 on C16 equatorial | 2.89
5: C1-C2-C5-N6 64°; C2-C5-N6-H35 72°; C2-C5-C7-C8 123°; C7-C8-C9-C10 -130°; C15-C16-C17-O18 53°; C8 on C9 equatorial; S11 on C10 equatorial; C15 on C16 equatorial; C17 on C16 axial; C22 on C21 equatorial; C9 on C10 equatorial; F13 on C12 axial; C17 on C16 axial; N19 on C16 equatorial | 3.34